Calculated conformers (gas phase, atoms numbered as in the SMILES, hydrogens last, ±0.4 kJ/mol)

**O=C(O)N(C(=O)[C@H]1CSC[C@H](Cl)C1)C1(F)C[C@@H]2CCC[C@H]2C1**

conformer: shape | relative energy (kJ/mol)
- 1: O1-C2-O3-H23 2°; O1-C2-N4-C5 163°; C2-N4-C5-O6 -111°; N4-C5-C7-C8 94°; C2-N4-C14-F15 -170°; C5 on C7 equatorial; Cl12 on C11 axial | 0.0
- 2: O1-C2-O3-H23 -1°; O1-C2-N4-C5 -159°; C2-N4-C5-O6 108°; N4-C5-C7-C8 142°; C2-N4-C14-F15 177°; C5 on C7 equatorial; Cl12 on C11 axial | 5.5
- 3: O1-C2-O3-H23 -7°; O1-C2-N4-C5 -63°; C2-N4-C5-O6 -160°; N4-C5-C7-C8 80°; C2-N4-C14-F15 -25°; C5 on C7 equatorial; Cl12 on C11 axial | 6.4
- 4: O1-C2-O3-H23 5°; O1-C2-N4-C5 47°; C2-N4-C5-O6 157°; N4-C5-C7-C8 87°; C2-N4-C14-F15 -80°; C5 on C7 equatorial; Cl12 on C11 axial | 11.0
- 5: O1-C2-O3-H23 -1°; O1-C2-N4-C5 -19°; C2-N4-C5-O6 -122°; N4-C5-C7-C8 50°; C2-N4-C14-F15 -165°; C5 on C7 equatorial; Cl12 on C11 axial | 12.1

**C=CCCC(=O)O[C@H](C)CSC**

- 1: C1-C2-C3-C4 133°; C2-C3-C4-C5 -74°; C3-C4-C5-O6 -107°; C4-C5-O7-C8 -172°; C5-O7-C8-C9 -138° | 0.0
- 2: C1-C2-C3-C4 118°; C2-C3-C4-C5 178°; C3-C4-C5-O6 -93°; C4-C5-O7-C8 -175°; C5-O7-C8-C9 -159° | 0.1
- 3: C1-C2-C3-C4 115°; C2-C3-C4-C5 66°; C3-C4-C5-O6 16°; C4-C5-O7-C8 -177°; C5-O7-C8-C9 -83° | 0.8
- 4: C1-C2-C3-C4 -119°; C2-C3-C4-C5 62°; C3-C4-C5-O6 -109°; C4-C5-O7-C8 -176°; C5-O7-C8-C9 -154° | 1.2
- 5: C1-C2-C3-C4 118°; C2-C3-C4-C5 176°; C3-C4-C5-O6 -4°; C4-C5-O7-C8 -180°; C5-O7-C8-C9 -83° | 2.0

**C=C(CO/C=C/c1ccc(F)cc1)[Si](C)(C)C**

- 1: C1-C2-C3-O4 141°; C2-C3-O4-C5 -77°; C3-O4-C5-C6 2°; C5-C6-C7-C8 -158°; C1-C2-Si14-C15 -109° | 0.0
- 2: C1-C2-C3-O4 -135°; C2-C3-O4-C5 -176°; C3-O4-C5-C6 -1°; C5-C6-C7-C8 -162°; C1-C2-Si14-C15 -18° | 0.3
- 3: C1-C2-C3-O4 132°; C2-C3-O4-C5 175°; C3-O4-C5-C6 -1°; C5-C6-C7-C8 -29°; C1-C2-Si14-C15 -103° | 0.5
- 4: C1-C2-C3-O4 -10°; C2-C3-O4-C5 -80°; C3-O4-C5-C6 5°; C5-C6-C7-C8 25°; C1-C2-Si14-C15 -9° | 2.6
- 5: C1-C2-C3-O4 3°; C2-C3-O4-C5 -176°; C3-O4-C5-C6 -2°; C5-C6-C7-C8 157°; C1-C2-Si14-C15 7° | 3.5

**C=C(CO/C=C\c1ccc(F)cc1)[Si](C)(C)C**

- 1: C1-C2-C3-O4 -131°; C2-C3-O4-C5 73°; C3-O4-C5-C6 -169°; C5-C6-C7-C8 -8°; C1-C2-Si14-C15 -139° | 0.0
- 2: C1-C2-C3-O4 -132°; C2-C3-O4-C5 72°; C3-O4-C5-C6 -171°; C5-C6-C7-C8 173°; C1-C2-Si14-C15 -18° | 0.1
- 3: C1-C2-C3-O4 -131°; C2-C3-O4-C5 -164°; C3-O4-C5-C6 -172°; C5-C6-C7-C8 9°; C1-C2-Si14-C15 102° | 4.6
- 4: C1-C2-C3-O4 -130°; C2-C3-O4-C5 -165°; C3-O4-C5-C6 -174°; C5-C6-C7-C8 -169°; C1-C2-Si14-C15 99° | 4.6
- 5: C1-C2-C3-O4 -132°; C2-C3-O4-C5 -161°; C3-O4-C5-C6 -174°; C5-C6-C7-C8 -168°; C1-C2-Si14-C15 -20° | 4.7

**C=Cc1cccc(CCC#N)c1**

- 1: C1-C2-C3-C4 -159°; C6-C7-C8-C9 95°; C7-C8-C9-C10 65° | 0.0
- 2: C1-C2-C3-C4 -174°; C6-C7-C8-C9 -86°; C7-C8-C9-C10 180° | 1.3
- 3: C1-C2-C3-C4 -9°; C6-C7-C8-C9 88°; C7-C8-C9-C10 180° | 1.3
- 4: C1-C2-C3-C4 -173°; C6-C7-C8-C9 -88°; C7-C8-C9-C10 65° | 1.5

**CO[C@](O)(C[N+](=O)[O-])C(F)F**

- 1: C1-O2-C3-O4 -56°; O2-C3-O4-H15 -75°; O2-C3-C5-N6 56°; C3-C5-N6-O7 53°; O2-C3-C9-F10 165°; hydrogen bond O4-H···O7 1.95 Å | 0.0
- 2: C1-O2-C3-O4 54°; O2-C3-O4-H15 72°; O2-C3-C5-N6 -45°; C3-C5-N6-O7 -65°; O2-C3-C9-F10 170° | 2.4
- 3: C1-O2-C3-O4 -56°; O2-C3-O4-H15 -142°; O2-C3-C5-N6 172°; C3-C5-N6-O7 -50°; O2-C3-C9-F10 169°; hydrogen bond O4-H···O7 1.86 Å | 10.5
- 4: C1-O2-C3-O4 -56°; O2-C3-O4-H15 94°; O2-C3-C5-N6 -50°; C3-C5-N6-O7 -54°; O2-C3-C9-F10 163° | 11.9
- 5: C1-O2-C3-O4 -61°; O2-C3-O4-H15 -70°; O2-C3-C5-N6 162°; C3-C5-N6-O7 -92°; O2-C3-C9-F10 -70° | 14.5